Heats of reaction (computed, gas phase, 298.15 K, ±0.5 to 1.1 kcal/mol)

reaction                                                                                                                       type                                                                ΔH (kcal/mol)
O=C(CCl)n1nccn1 + hydrogen chloride (Cl) = CC(=O)n1nccn1 + chlorine (ClCl)                                                     reverse of the chlorination of a saturated carbon                   22.3
CC(=O)n1ncc(Cl)n1 + hydrogen chloride (Cl) = CC(=O)n1nccn1 + chlorine (ClCl)                                                   reverse of the chlorination of the aromatic ring                    25.9
CC(=O)n1ncc([N+](=O)[O-])n1 + water (O) = CC(=O)n1nccn1 + nitric acid (O[N+](=O)[O-])                                          reverse of the nitration of the aromatic ring with nitric acid      22.1
CC(O)(C#N)n1nccn1 = CC(=O)n1nccn1 + hydrogen cyanide (C#N)                                                                     reverse of the addition of hydrogen cyanide to the carbonyl group   4.6
COC(C)(O)n1ncnn1 = CC(=O)n1ncnn1 + methanol (CO)                                                                               reverse of the addition of methanol to the carbonyl group           9.6
CC(O)n1ncnn1 = CC(=O)n1ncnn1 + hydrogen ([H][H])                                                                               reverse of the hydrogenation of the C=O bond                        15.3
O=C(CCl)n1ncnn1 + hydrogen chloride (Cl) = CC(=O)n1ncnn1 + chlorine (ClCl)                                                     reverse of the chlorination of a saturated carbon                   21.4
CC(=O)n1nnc([N+](=O)[O-])n1 + water (O) = CC(=O)n1ncnn1 + nitric acid (O[N+](=O)[O-])                                          reverse of the nitration of the aromatic ring with nitric acid      16.7
Cc1nnnn1C(=O)CCl + hydrogen chloride (Cl) = CC(=O)n1nnnc1C + chlorine (ClCl)                                                   reverse of the chlorination of a saturated carbon                   21.8
CC(=NO)n1nnnc1C + water (O) = CC(=O)n1nnnc1C + hydroxylamine (NO)                                                              reverse of the oxime formation                                      3.6
CC(=O)n1nnnc1CCl + hydrogen chloride (Cl) = CC(=O)n1nnnc1C + chlorine (ClCl)                                                   reverse of the chlorination of a saturated carbon                   22.6
CN=C(C)n1nnnc1C + water (O) = CC(=O)n1nnnc1C + methylamine (CN)                                                                reverse of the imine formation with methylamine                     -1.9
CC(O)(O)n1nnnc1C(N)=O = CC(=O)n1nnnc1C(N)=O + water (O)                                                                        reverse of the hydration of the carbonyl group                      12.5
COC(C)(O)n1nnnc1C(N)=O = CC(=O)n1nnnc1C(N)=O + methanol (CO)                                                                   reverse of the addition of methanol to the carbonyl group           15.4
CC(=NO)n1nnnc1C(N)=O + water (O) = CC(=O)n1nnnc1C(N)=O + hydroxylamine (NO)                                                    reverse of the oxime formation                                      7.7
NC(=O)c1nnnn1C(=O)CCl + hydrogen chloride (Cl) = CC(=O)n1nnnc1C(N)=O + chlorine (ClCl)                                         reverse of the chlorination of a saturated carbon                   22.3
COC(=O)C1CC(C)CC1S(=O)(=O)Nc1nnnn1C(C)=O + water (O) = CC(=O)n1nnnc1NS(=O)(=O)C1CC(C)CC1C(=O)O + methanol (CO)                 reverse of the esterification with methanol                         5.7
COC(C)(O)n1nnnc1NS(=O)(=O)C1CC(C)CC1C(=O)O = CC(=O)n1nnnc1NS(=O)(=O)C1CC(C)CC1C(=O)O + methanol (CO)                           reverse of the addition of methanol to the carbonyl group           4.0
CC(=O)n1nnnc1NS(=O)(=O)C1CCC(C)C1 + carbon dioxide (O=C=O) = CC(=O)n1nnnc1NS(=O)(=O)C1CC(C)CC1C(=O)O                           reverse of the loss of carbon dioxide                               4.8
CNC(=O)C1CC(C)CC1S(=O)(=O)Nc1nnnn1C(C)=O + water (O) = CC(=O)n1nnnc1NS(=O)(=O)C1CC(C)CC1C(=O)O + methylamine (CN)              reverse of the condensation of the acid with methylamine            8.9
CC(C(=O)Nc1nn[nH]n1)=C(Cl)CN + hydrogen bromide (Br) = CC(Br)(C(=O)Nc1nn[nH]n1)C(Cl)CN                                         reverse of the loss of hydrogen bromide                             -11.3
CC(Br)(C(=O)Nc1nn[nH]n1)C(O)CN + hydrogen chloride (Cl) = CC(Br)(C(=O)Nc1nn[nH]n1)C(Cl)CN + water (O)                          reverse of the exchange of chlorine for hydroxyl                    -1.9
C=C(C(=O)Nc1nn[nH]n1)C(Cl)CN + hydrogen bromide (Br) = CC(Br)(C(=O)Nc1nn[nH]n1)C(Cl)CN                                         reverse of the loss of hydrogen bromide                             -14.8
CC(Br)(C(=O)O)C(Cl)CN + Nc1nn[nH]n1 = CC(Br)(C(=O)Nc1nn[nH]n1)C(Cl)CN + water (O)                                              reverse of the hydrolysis of the C(=O)-N bond                       1.4
C=C(CN)CSc1nnc([N+](=O)[O-])c(Br)n1 + hydrogen bromide (Br) = CC(Br)(CN)CSc1nnc([N+](=O)[O-])c(Br)n1                           reverse of the loss of hydrogen bromide                             -20.8
CC(Br)(CN)CSc1nnc(N)c(Br)n1 + 2 water (O) = CC(Br)(CN)CSc1nnc([N+](=O)[O-])c(Br)n1 + 3 hydrogen ([H][H])                       reverse of the reduction of the nitro group with hydrogen           125.6
CC(Br)(CN)CS(=O)c1nnc([N+](=O)[O-])c(Br)n1 + water (O) = CC(Br)(CN)CSc1nnc([N+](=O)[O-])c(Br)n1 + hydrogen peroxide (OO)       reverse of the oxidation of the sulfur atom with hydrogen peroxide  43.0
CC(N)(CN)CSc1nnc([N+](=O)[O-])c(Br)n1 + hydrogen bromide (Br) = CC(Br)(CN)CSc1nnc([N+](=O)[O-])c(Br)n1 + ammonia (N)           reverse of the exchange of bromine for amino                        -4.3
CC(Br)N(c1cc([N+](=O)[O-])ncn1)c1ccnc(C(=O)O)n1 + water (O) = CC(Br)N(c1ccncn1)c1ccnc(C(=O)O)n1 + nitric acid (O[N+](=O)[O-])  reverse of the nitration of the aromatic ring with nitric acid      25.7
C=CN(c1ccncn1)c1ccnc(C(=O)O)n1 + hydrogen bromide (Br) = CC(Br)N(c1ccncn1)c1ccnc(C(=O)O)n1                                     reverse of the loss of hydrogen bromide                             -16.4
COC(=O)c1nccc(N(c2ccncn2)C(C)Br)n1 + water (O) = CC(Br)N(c1ccncn1)c1ccnc(C(=O)O)n1 + methanol (CO)                             reverse of the esterification with methanol                         3.1
O=C(O)c1nccc(N(c2ccncn2)C(Br)CCl)n1 + hydrogen chloride (Cl) = CC(Br)N(c1ccncn1)c1ccnc(C(=O)O)n1 + chlorine (ClCl)             reverse of the chlorination of a saturated carbon                   24.2